Computed bond dissociation enthalpies of N#CC1CCN(C(N)=O)CC1 (isolated molecules, 298.15 K, machine-learned potential, ±0.5 kcal/mol):

bond: radicals formed | bond dissociation enthalpy (kcal/mol)
C-N: N#CC1CC[N]CC1 + N[C]=O | 89.2
C-H: N#C[C]1CCN(C(N)=O)CC1 + [H] | 90.0
C-H: N#CC1C[CH]N(C(N)=O)CC1 + [H] | 91.8
C-N: N#CC1CCN([C]=O)CC1 + [NH2] | 94.5
C-H: N#CC1[CH]CN(C(N)=O)CC1 + [H] | 102.2
N-H: N#CC1CCN(C([NH])=O)CC1 + [H] | 106.2
C-C: [C]#N + NC(=O)N1CC[CH]CC1 | 119.2